## Electron affinities of radicals, computed (isolated molecules, 298.15 K, ±0.4 kcal/mol)

{"radical": "[CH2]C(=O)C=S", "anion": "[CH2-]C(=O)C=S", "electron_affinity_kcal_per_mol": 55.9}